Heats of reaction, computed (isolated molecules, 298.15 K, ±0.5 to 1 kcal/mol)

reaction: heat of reaction (kcal/mol)
O=Cc1ncc(Cc2ccccc2)cn1 + ClCl = O=Cc1ncc(Cc2ccccc2Cl)cn1 + Cl: -30.1
O=Cc1ncc(Cc2ccccc2)cn1 + O[N+](=O)[O-] = O=Cc1ncc(Cc2ccccc2)c([N+](=O)[O-])n1 + O: -25.5
C#CC(=CC=C)C(=O)C1CCC1 + BrBr = C#CC(Br)(C(=O)C1CCC1)C(Br)C=C: -14.7
C#CC(=CC=C)C(=O)C1CCC1 + Cl = C#CC(C(=O)C1CCC1)C(Cl)C=C: -3.3
CCS(=O)(=O)NCC(C)=O + [H][H] = CCS(=O)(=O)NCC(C)O: -15.0
CCS(=O)(=O)NCC(C)=O + C#N = CCS(=O)(=O)NCC(C)(O)C#N: -11.8
C#CCOCCN + C = C#CCOCC + CN: 5.1
C#CCOCCN + [H][H] = C=CCOCCN: -41.9
C#CC=COP(=O)(O)O + O = C#CC(O)COP(=O)(O)O: -10.1
C#CC=COP(=O)(O)O + Br = C#CCC(Br)OP(=O)(O)O: -15.0
CN(C)c1cccc(C(=O)OCC(C)(C)C)c1 + C = CC(C)(C)COC=O + Cc1cccc(N(C)C)c1: 11.0
CN(C)c1cccc(C(=O)OCC(C)(C)C)c1 + O[N+](=O)[O-] = CN(C)c1cc(C(=O)OCC(C)(C)C)ccc1[N+](=O)[O-] + O: -23.5
C#CCC(C=C)CC(C#N)C=C + BrBr = C#CCC(CC(C#N)C=C)C(Br)CBr: -27.4
C#CCC(C=C)CC(C#N)C=C + Cl = C#CCC(CCCl)CC(C#N)C=C: -12.2
O=CC(O)C(O)c1ccncc1 + NO = ON=CC(O)C(O)c1ccncc1 + O: -11.6
O=CC(O)C(O)c1ccncc1 + ClCl = O=CC(O)C(O)c1ccnc(Cl)c1 + Cl: -29.7
CNc1cncnn1 + ClCl = ClCNc1cncnn1 + Cl: -30.1
CNc1cncnn1 + ClCl = CNc1cnc(Cl)nn1 + Cl: -28.0
CC(=O)OC(C)CCC(C)(C)C + C = CC + CC(=O)OCCCC(C)(C)C: 6.9
CC(=O)OC(C)CCC(C)(C)C + O = CC(=O)O + CC(O)CCC(C)(C)C: 4.6
C#CC1CCN(Cl)CC1 + ClCl = C#CC1(Cl)CCN(Cl)CC1 + Cl: -28.9
C#CC1CCN(Cl)CC1 + [H][H] = C=CC1CCN(Cl)CC1: -40.5
CC(=O)NCC(=O)OCCF + C = CCF + COC(=O)CNC(C)=O: 2.9
CC(=O)NCC(=O)OCCF + ClCl = CC(=O)NC(Cl)C(=O)OCCF + Cl: -26.9